# Conformers of CO/C=C\OC(C)=O, calculated (isolated molecules, atoms numbered as in the SMILES, hydrogens last, ±0.4 kJ/mol)

{"conformer": "1", "shape": "C1-O2-C3-C4 177°; C3-C4-O5-C6 179°; C4-O5-C6-C7 -180°", "delta_e_kj_per_mol": 0.0}
{"conformer": "2", "shape": "C1-O2-C3-C4 0°; C3-C4-O5-C6 -180°; C4-O5-C6-C7 -180°", "delta_e_kj_per_mol": 2.3}
{"conformer": "3", "shape": "C1-O2-C3-C4 -159°; C3-C4-O5-C6 -69°; C4-O5-C6-C7 -9°", "delta_e_kj_per_mol": 23.8}